Bond dissociation enthalpy by substituent (calculated, isolated molecules, 298.15 K, machine-learned potential, ±0.02 eV):

| substituent | molecule | product | bond dissociation enthalpy (eV) |
| --- | --- | --- | --- |
| dimethylamino | CN(C)c1ncccc1C(C)(C)C | CN(C)c1nc[c]cc1C(C)(C)C + [H] | 4.910 |
| methyl | Cc1ncccc1C(C)(C)C | Cc1nc[c]cc1C(C)(C)C + [H] | 4.898 |
| mercapto | CC(C)(C)c1cccnc1S | CC(C)(C)c1c[c]cnc1S + [H] | 4.927 |
| ethyl | CCc1ncccc1C(C)(C)C | CCc1nc[c]cc1C(C)(C)C + [H] | 4.897 |
| carboxy | CC(C)(C)c1cccnc1C(=O)O | CC(C)(C)c1c[c]cnc1C(=O)O + [H] | 4.930 |
| carbamoyl | CC(C)(C)c1cccnc1C(N)=O | CC(C)(C)c1c[c]cnc1C(N)=O + [H] | 4.907 |
| phenyl | CC(C)(C)c1cccnc1-c1ccccc1 | CC(C)(C)c1c[c]cnc1-c1ccccc1 + [H] | 4.888 |
| nitrooxy | CC(C)(C)c1cccnc1O[N+](=O)[O-] | CC(C)(C)c1c[c]cnc1O[N+](=O)[O-] + [H] | 4.941 |
| chloro | CC(C)(C)c1cccnc1Cl | CC(C)(C)c1c[c]cnc1Cl + [H] | 4.931 |
| H | 3-tert-butylpyridine, CC(C)(C)c1cccnc1 | CC(C)(C)c1c[c]cnc1 + [H] | 4.888 |
| acetyl | CC(=O)c1ncccc1C(C)(C)C | CC(=O)c1nc[c]cc1C(C)(C)C + [H] | 4.899 |
| methylthio | CSc1ncccc1C(C)(C)C | CSc1nc[c]cc1C(C)(C)C + [H] | 4.925 |
| ethynyl | C#Cc1ncccc1C(C)(C)C | C#Cc1nc[c]cc1C(C)(C)C + [H] | 4.901 |
| dimethylphosphoryl | CC(C)(C)c1cccnc1P(C)(C)=O | CC(C)(C)c1c[c]cnc1P(C)(C)=O + [H] | 4.890 |

| substituent | molecule | product | bond dissociation enthalpy (eV) |
| --- | --- | --- | --- |
| H | CC(CO)B(O)O | [CH2]C(C)B(O)O + [OH] | 4.193 |
| cyanomethyl | N#CCCC(CO)B(O)O | [CH2]C(CCC#N)B(O)O + [OH] | 4.202 |
| amino | NCC(CO)B(O)O | [CH2]C(CN)B(O)O + [OH] | 4.080 |
| hydroxy | OCC(CO)B(O)O | [OH] + [CH2]C(CO)B(O)O | 4.127 |
| trimethylsilyl | C[Si](C)(C)CC(CO)B(O)O | [CH2]C(C[Si](C)(C)C)B(O)O + [OH] | 4.161 |
| 2-furyl | OCC(Cc1ccco1)B(O)O | [OH] + [CH2]C(Cc1ccco1)B(O)O | 4.161 |

| substituent | molecule | product | bond dissociation enthalpy (eV) |
| --- | --- | --- | --- |
| vinyl | C=CCC(C)OC(C)=O | C=CC[CH]OC(C)=O + [CH3] | 3.916 |
| dimethylamino | CC(=O)OC(C)CN(C)C | CC(=O)O[CH]CN(C)C + [CH3] | 3.925 |
| acetamido | CC(=O)NCC(C)OC(C)=O | CC(=O)NC[CH]OC(C)=O + [CH3] | 3.994 |
| mercapto | CC(=O)OC(C)CS | CC(=O)O[CH]CS + [CH3] | 3.862 |
| H | CC(=O)OC(C)C | C[CH]OC(C)=O + [CH3] | 3.886 |
| hydroxymethyl | CC(=O)OC(C)CCO | CC(=O)O[CH]CCO + [CH3] | 4.016 |
| ethynyl | C#CCC(C)OC(C)=O | C#CC[CH]OC(C)=O + [CH3] | 3.963 |
| methoxycarbonyl | COC(=O)CC(C)OC(C)=O | COC(=O)C[CH]OC(C)=O + [CH3] | 3.940 |
| nitro | CC(=O)OC(C)C[N+](=O)[O-] | CC(=O)O[CH]C[N+](=O)[O-] + [CH3] | 3.885 |
| acetoxy | CC(=O)OCC(C)OC(C)=O | CC(=O)O[CH]COC(C)=O + [CH3] | 3.970 |
| methylsulfonyl | CC(=O)OC(C)CS(C)(=O)=O | CC(=O)O[CH]CS(C)(=O)=O + [CH3] | 3.893 |
| fluoro | CC(=O)OC(C)CF | CC(=O)O[CH]CF + [CH3] | 3.882 |
| carbamoyl | CC(=O)OC(C)CC(N)=O | CC(=O)O[CH]CC(N)=O + [CH3] | 3.925 |
| hydroxy | CC(=O)OC(C)CO | CC(=O)O[CH]CO + [CH3] | 3.952 |
| methylthio | CSCC(C)OC(C)=O | CSC[CH]OC(C)=O + [CH3] | 3.882 |
| tert-butyl | CC(=O)OC(C)CC(C)(C)C | CC(=O)O[CH]CC(C)(C)C + [CH3] | 3.828 |
| carboxy | CC(=O)OC(C)CC(=O)O | CC(=O)O[CH]CC(=O)O + [CH3] | 3.937 |
| chloro | CC(=O)OC(C)CCl | CC(=O)O[CH]CCl + [CH3] | 3.835 |
| ethyl | CCCC(C)OC(C)=O | CCC[CH]OC(C)=O + [CH3] | 3.907 |
| amino | CC(=O)OC(C)CN | CC(=O)O[CH]CN + [CH3] | 3.975 |